Computed reaction enthalpies from bond strengths (gas phase, 298.15 K, bond dissociation enthalpies in kcal/mol, machine-learned potential, ±0.5 kcal/mol)

N#CC1(F)CCCN1 + ClCl -> N#CC1(F)CC(Cl)CN1 + Cl: ΔH -28.4 kcal/mol
  broken: C-H in N#CC1(F)CCCN1 97.7, Cl-Cl in ClCl 57.8
  formed: C-Cl in N#CC1(F)CC(Cl)CN1 80.9, H-Cl in Cl 103.0